## Heats of reaction (calculated, isolated molecules, 298.15 K, machine-learned potential, ±0.6 kcal/mol)

{"reaction": "O=CCC(=O)Br + hydrogen cyanide, C#N → N#CC(O)CC(=O)Br", "type": "addition of hydrogen cyanide to the carbonyl group", "delta_h_kcal_per_mol": -15.0, "delta_g_kcal_per_mol": -2.9}
{"reaction": "O=CCC(=O)C(=O)O + hydrogen cyanide, C#N → N#CC(O)(CC=O)C(=O)O", "type": "addition of hydrogen cyanide to the carbonyl group", "delta_h_kcal_per_mol": -13.1, "delta_g_kcal_per_mol": -1.2}
{"reaction": "O=CCC(=O)CF + methanol, CO → COC(O)(CF)CC=O", "type": "addition of methanol to the carbonyl group", "delta_h_kcal_per_mol": -12.8, "delta_g_kcal_per_mol": 0.7}
{"reaction": "O=CCC(=O)CO + hydroxylamine, NO → O=C(CO)CC=NO + water, O", "type": "oxime formation", "delta_h_kcal_per_mol": -13.8, "delta_g_kcal_per_mol": -11.9}
{"reaction": "O=CCC(=O)Cl + chlorine, ClCl → O=CC(Cl)C(=O)Cl + hydrogen chloride, Cl", "type": "chlorination of a saturated carbon", "delta_h_kcal_per_mol": -22.4, "delta_g_kcal_per_mol": -21.5}
{"reaction": "O=CCC(=O)F + hydrogen peroxide, OO → O=C(O)CC(=O)F + water, O", "type": "oxidation of the C(=O)-H group with hydrogen peroxide", "delta_h_kcal_per_mol": -87.4, "delta_g_kcal_per_mol": -85.7}
{"reaction": "O=CCC(=O)[N+](=O)[O-] + hydroxylamine, NO → O=C(CC=NO)[N+](=O)[O-] + water, O", "type": "oxime formation", "delta_h_kcal_per_mol": -14.5, "delta_g_kcal_per_mol": -12.6}
{"reaction": "O=CCC(F)(F)F + methanol, CO → COC(O)CC(F)(F)F", "type": "addition of methanol to the carbonyl group", "delta_h_kcal_per_mol": -13.4, "delta_g_kcal_per_mol": -0.3}